# Reaction energies (calculated, isolated molecules, 298.15 K, ±1.8 to 4 kJ/mol)

| reaction | type | heat of reaction (kJ/mol) | ΔG (kJ/mol) |
| --- | --- | --- | --- |
| C=CCCCCS(C)(=O)=O + bromine (BrBr) ⇌ CS(=O)(=O)CCCCC(Br)CBr | addition of bromine to the C=C bond | -123 | -74 |
| C=CCCCCS(C)(=O)=O + hydrogen chloride (Cl) ⇌ CC(Cl)CCCCS(C)(=O)=O | addition of hydrogen chloride to the C=C bond | -75 | -31 |
| C=CCCCCS(C)(=O)=O + chlorine (ClCl) ⇌ C=CCCC(Cl)CS(C)(=O)=O + hydrogen chloride (Cl) | chlorination of a saturated carbon | -124 | -122 |
| C=CCCCCS(C)(=O)=O + water (O) ⇌ CS(=O)(=O)CCCCCCO | addition of water to the C=C bond | -36 | 16 |
| C=CCCCCS(C)(=O)=O + hydrogen ([H][H]) ⇌ CCCCCCS(C)(=O)=O | hydrogenation of the C=C bond | -125 | -92 |
| C=CCCCCS(C)(=O)=O + water (O) ⇌ CC(O)CCCCS(C)(=O)=O | addition of water to the C=C bond | -52 | -4 |
| C=CCCCCS(C)(=O)=O + methane (C) ⇌ ethylene (C=C) + CCCCCS(C)(=O)=O | exchange of groups with methane | 22 | 15 |
| C=CCCCCS(C)(=O)=O + 1,3-butadiene (C=CC=C) ⇌ CS(=O)(=O)CCCCC1CC=CCC1 | Diels-Alder reaction with 1,3-butadiene | -164 | -103 |
| CC(=O)OC1COC(S(C)(=O)=O)C1 + chlorine (ClCl) ⇌ CC(=O)OC1COC(Cl)(S(C)(=O)=O)C1 + hydrogen chloride (Cl) | chlorination of a saturated carbon | -121 | -117 |
| CC(=O)OC1COC(S(C)(=O)=O)C1 + water (O) ⇌ acetic acid (CC(=O)O) + CS(=O)(=O)C1CC(O)CO1 | hydrolysis of the C(=O)-O bond | 7 | 2 |
| CC(=O)OC1COC(S(C)(=O)=O)C1 + chlorine (ClCl) ⇌ CC(=O)OC1COC(S(=O)(=O)CCl)C1 + hydrogen chloride (Cl) | chlorination of a saturated carbon | -95 | -92 |
| CC(=O)OC1COC(S(C)(=O)=O)C1 + methane (C) ⇌ ethane (CC) + CS(=O)(=O)C1CC(OC=O)CO1 | exchange of groups with methane | 44 | 43 |
| OCC1COO1 ⇌ C=C1COO1 + water (O) | loss of water | 31 | -14 |
| OCC1COO1 + chlorine (ClCl) ⇌ OC(Cl)C1COO1 + hydrogen chloride (Cl) | chlorination of a saturated carbon | -135 | -131 |
| OCC1COO1 + chlorine (ClCl) ⇌ OCC1(Cl)COO1 + hydrogen chloride (Cl) | chlorination of a saturated carbon | -138 | -135 |
| OCC1COO1 + methane (C) ⇌ CC1COO1 + methanol (CO) | exchange of groups with methane | 27 | 19 |
| OCC1COO1 ⇌ O=CC1COO1 + hydrogen ([H][H]) | loss of hydrogen from the alcohol | 96 | 58 |
| CC(=O)NC(C)CBr + chlorine (ClCl) ⇌ CC(=O)NC(C)(Cl)CBr + hydrogen chloride (Cl) | chlorination of a saturated carbon | -121 | -117 |
| CC(=O)NC(C)CBr + methane (C) ⇌ ethane (CC) + CC(=O)NCCBr | exchange of groups with methane | 23 | 18 |
| CC(=O)NC(C)CBr ⇌ C=C(C)NC(C)=O + hydrogen bromide (Br) | loss of hydrogen bromide | 66 | 21 |
| CC(=O)NC(C)CBr + water (O) ⇌ acetic acid (CC(=O)O) + CC(N)CBr | hydrolysis of the C(=O)-N bond | 23 | 17 |
| CC(=O)NC(C)CBr + chlorine (ClCl) ⇌ CC(CBr)NC(=O)CCl + hydrogen chloride (Cl) | chlorination of a saturated carbon | -112 | -106 |
| CC(=O)NC(C)CBr + ammonia (N) ⇌ CC(=O)NC(C)CN + hydrogen bromide (Br) | exchange of bromine for amino | 20 | 22 |
| CC(=O)NC(C)CBr + hydrogen chloride (Cl) ⇌ CC(=O)NC(C)CCl + hydrogen bromide (Br) | exchange of bromine for chlorine | 10 | 9 |
| CC(=O)Oc1csc(OC(C)=O)n1 + methane (C) ⇌ ethane (CC) + CC(=O)Oc1csc(OC=O)n1 | exchange of groups with methane | 43 | 40 |
| CC(=O)Oc1csc(OC(C)=O)n1 + nitric acid (O[N+](=O)[O-]) ⇌ CC(=O)Oc1nc(OC(C)=O)c([N+](=O)[O-])s1 + water (O) | nitration of the aromatic ring with nitric acid | -95 | -88 |
| CC(=O)Oc1csc(OC(C)=O)n1 + methane (C) ⇌ ethane (CC) + CC(=O)Oc1nc(OC=O)cs1 | exchange of groups with methane | 44 | 43 |
| CC(=O)Oc1csc(OC(C)=O)n1 + water (O) ⇌ acetic acid (CC(=O)O) + CC(=O)Oc1csc(O)n1 | hydrolysis of the C(=O)-O bond | -27 | -32 |
| CC(=O)Oc1csc(OC(C)=O)n1 + chlorine (ClCl) ⇌ CC(=O)Oc1nc(OC(=O)CCl)cs1 + hydrogen chloride (Cl) | chlorination of a saturated carbon | -94 | -90 |
| CC(=O)Oc1csc(OC(C)=O)n1 + chlorine (ClCl) ⇌ CC(=O)Oc1csc(OC(=O)CCl)n1 + hydrogen chloride (Cl) | chlorination of a saturated carbon | -92 | -88 |
| CC(=O)Oc1csc(OC(C)=O)n1 + water (O) ⇌ acetic acid (CC(=O)O) + CC(=O)Oc1nc(O)cs1 | hydrolysis of the C(=O)-O bond | -16 | -22 |
| CC(=O)Oc1csc(OC(C)=O)n1 + chlorine (ClCl) ⇌ CC(=O)Oc1nc(OC(C)=O)c(Cl)s1 + hydrogen chloride (Cl) | chlorination of the aromatic ring | -96 | -95 |
| CC(C)CNC(=O)C(C)N + methane (C) ⇌ isobutane (CC(C)C) + CNC(=O)C(C)N | exchange of groups with methane | 21 | 12 |
| CC(C)CNC(=O)C(C)N + chlorine (ClCl) ⇌ CC(CCl)CNC(=O)C(C)N + hydrogen chloride (Cl) | chlorination of a saturated carbon | -123 | -119 |
| CC(C)CNC(=O)C(C)N + methane (C) ⇌ propane (CCC) + CCNC(=O)C(C)N | exchange of groups with methane | 20 | 12 |
| CC(C)CNC(=O)C(C)N + chlorine (ClCl) ⇌ CC(C)CNC(=O)C(C)(N)Cl + hydrogen chloride (Cl) | chlorination of a saturated carbon | -132 | -128 |
| CC(C)CNC(=O)C(C)N + water (O) ⇌ CC(C)CN + alanine (CC(N)C(=O)O) | hydrolysis of the C(=O)-N bond | 39 | 31 |
| CC(C)c1cc(O)ccn1 + chlorine (ClCl) ⇌ CC(C)(Cl)c1cc(O)ccn1 + hydrogen chloride (Cl) | chlorination of a saturated carbon | -133 | -129 |
| CC(C)c1cc(O)ccn1 + nitric acid (O[N+](=O)[O-]) ⇌ CC(C)c1cc(O)cc([N+](=O)[O-])n1 + water (O) | nitration of the aromatic ring with nitric acid | -124 | -118 |
| CC(C)c1cc(O)ccn1 + chlorine (ClCl) ⇌ CC(C)c1cc(O)cc(Cl)n1 + hydrogen chloride (Cl) | chlorination of the aromatic ring | -130 | -128 |
| CC(C)c1cc(O)ccn1 + chlorine (ClCl) ⇌ CC(C)c1cc(O)c(Cl)cn1 + hydrogen chloride (Cl) | chlorination of the aromatic ring | -125 | -122 |
| CC(C)c1cc(O)ccn1 + nitric acid (O[N+](=O)[O-]) ⇌ CC(C)c1nccc(O)c1[N+](=O)[O-] + water (O) | nitration of the aromatic ring with nitric acid | -118 | -108 |
| CC(C)c1cc(O)ccn1 + chlorine (ClCl) ⇌ CC(CCl)c1cc(O)ccn1 + hydrogen chloride (Cl) | chlorination of a saturated carbon | -123 | -120 |
| O=C(O)CN1C=CC=CC1 + methane (C) ⇌ CCN1C=CC=CC1 + formic acid (O=CO) | exchange of groups with methane | 32 | 24 |
| O=C(O)CN1C=CC=CC1 + hydrogen chloride (Cl) ⇌ O=C(O)CN1CC=CCC1Cl | addition of hydrogen chloride to the C=C bond | -57 | -10 |
| O=C(O)CN1C=CC=CC1 + hydrogen bromide (Br) ⇌ O=C(O)CN1C=CCC(Br)C1 | addition of hydrogen bromide to the C=C bond | -64 | -18 |
| O=C(O)CN1C=CC=CC1 + methanol (CO) ⇌ COC(=O)CN1C=CC=CC1 + water (O) | esterification with methanol | -21 | -16 |
| O=C(O)CN1C=CC=CC1 + bromine (BrBr) ⇌ O=C(O)CN1CC=CC(Br)C1Br | addition of bromine to the C=C bond | -118 | -69 |
| O=C(O)CN1C=CC=CC1 + water (O) ⇌ O=C(O)CN1CC=CCC1O | addition of water to the C=C bond | -37 | 16 |
| O=C(O)CN1C=CC=CC1 + hydrogen ([H][H]) ⇌ O=C(O)CN1C=CCCC1 | hydrogenation of the C=C bond | -110 | -71 |
| O=C(O)CN1C=CC=CC1 + water (O) ⇌ O=C(O)CN1CC=CC(O)C1 | addition of water to the C=C bond | -20 | 30 |